**Conformers (computed, gas phase, atoms numbered as in the SMILES, hydrogens last, machine-learned potential, ±0.4 kJ/mol)**

N=C=NCF:

conformer: shape, relative energy (kJ/mol)
1: C2-N3-C4-F5 -4°, 0.0
2: C2-N3-C4-F5 -159°, 6.8

8
N=C=NCF conformer 1, 0.0 kJ/mol
N 1.423 -1.691 -0.325
C 0.436 -1.016 -0.068
N -0.636 -0.452 0.064
C -0.838 0.958 -0.005
F 0.346 1.647 -0.160
H 2.041 -1.931 0.437
H -1.470 1.187 -0.860
H -1.302 1.298 0.917

8
N=C=NCF conformer 2, 6.8 kJ/mol
N -0.324 -1.400 -1.768
C 0.029 -0.504 -1.013
N 0.559 0.322 -0.293
C 0.238 0.574 1.079
F 0.687 1.824 1.406
H -1.104 -1.225 -2.385
H 0.753 -0.142 1.717
H -0.836 0.552 1.256

N=C=NCN:

1: C2-N3-C4-N5 142°; N3-C4-N5-H9 58°, 0.0
2: C2-N3-C4-N5 16°; N3-C4-N5-H9 -153°, 7.7

10
N=C=NCN conformer 1, 0.0 kJ/mol
N -0.924 -0.237 -2.611
C -0.316 -0.033 -1.563
N 0.328 0.329 -0.596
C -0.172 0.375 0.789
N 0.804 -0.009 1.766
H -0.930 -1.182 -2.968
H -0.473 1.402 0.983
H -1.045 -0.267 0.891
H 1.621 0.581 1.696
H 1.107 -0.960 1.612

10
N=C=NCN conformer 2, 7.7 kJ/mol
N -0.833 -2.303 0.736
C -0.603 -1.388 -0.048
N -0.547 -0.515 -0.896
C -0.108 0.848 -0.647
N 0.603 0.986 0.608
H -0.088 -2.963 0.905
H -0.997 1.477 -0.614
H 0.474 1.146 -1.519
H 0.511 1.921 0.977
H 1.588 0.792 0.497

N=C=NCOC(F)(F)F:

1: C2-N3-C4-O5 2°; N3-C4-O5-C6 -95°; C4-O5-C6-F7 55°, 0.0
2: C2-N3-C4-O5 -7°; N3-C4-O5-C6 162°; C4-O5-C6-F7 -64°, 3.6
3: C2-N3-C4-O5 -103°; N3-C4-O5-C6 92°; C4-O5-C6-F7 -56°, 5.2
4: C2-N3-C4-O5 89°; N3-C4-O5-C6 89°; C4-O5-C6-F7 62°, 9.3

12
N=C=NCOC(F)(F)F conformer 1, 0.0 kJ/mol
N -2.267 -1.243 -0.956
C -1.788 -0.413 -0.200
N -1.454 0.513 0.520
C -0.194 1.189 0.475
O 0.683 0.708 -0.550
C 1.570 -0.221 -0.162
F 0.986 -1.279 0.414
F 2.232 -0.633 -1.223
F 2.448 0.256 0.726
H -2.144 -2.219 -0.725
H 0.291 1.109 1.445
H -0.364 2.233 0.237

12
N=C=NCOC(F)(F)F conformer 2, 3.6 kJ/mol
N -2.453 -0.472 -1.762
C -1.363 -0.860 -1.373
N -0.366 -1.407 -0.930
C 0.565 -0.817 -0.030
O 0.245 0.572 0.155
C 0.799 1.139 1.235
F 0.352 0.605 2.377
F 2.131 1.007 1.249
F 0.503 2.423 1.232
H -2.498 0.035 -2.634
H 0.518 -1.331 0.928
H 1.567 -0.894 -0.446

12
N=C=NCOC(F)(F)F conformer 3, 5.2 kJ/mol
N -0.202 -2.773 0.802
C -0.021 -1.901 -0.031
N 0.249 -1.165 -0.969
C 0.904 0.108 -0.816
O -0.035 1.179 -0.927
C -0.570 1.604 0.226
F -1.171 0.623 0.913
F 0.346 2.130 1.048
F -1.464 2.531 -0.048
H -1.063 -2.777 1.327
H 1.580 0.251 -1.650
H 1.446 0.189 0.126

12
N=C=NCOC(F)(F)F conformer 4, 9.3 kJ/mol
N -1.338 0.137 2.904
C -0.630 0.414 1.950
N -0.075 0.762 0.919
C 0.791 -0.092 0.146
O 0.049 -0.835 -0.820
C -0.113 -0.238 -2.015
F 1.058 -0.025 -2.630
F -0.840 -1.035 -2.772
F -0.719 0.944 -1.928
H -0.994 0.290 3.840
H 1.277 -0.845 0.759
H 1.534 0.523 -0.353

N=C=NCOc1ccccc1:

1: C2-N3-C4-O5 -6°; N3-C4-O5-C6 -74°; C4-O5-C6-C7 3°, 0.0
2: C2-N3-C4-O5 -6°; N3-C4-O5-C6 -78°; C4-O5-C6-C7 -172°, 0.9
3: C2-N3-C4-O5 -3°; N3-C4-O5-C6 -178°; C4-O5-C6-C7 -1°, 6.6
4: C2-N3-C4-O5 79°; N3-C4-O5-C6 -64°; C4-O5-C6-C7 -68°, 9.8

19
N=C=NCOc1ccccc1 conformer 1, 0.0 kJ/mol
N 2.765 0.849 1.639
C 2.565 0.855 0.431
N 2.506 0.952 -0.782
C 1.337 1.390 -1.511
O 0.188 1.574 -0.724
C -0.467 0.453 -0.288
C -0.039 -0.850 -0.524
C -0.798 -1.913 -0.036
C -1.962 -1.688 0.684
C -2.373 -0.377 0.921
C -1.632 0.690 0.439
H 2.556 -0.003 2.140
H 1.551 2.363 -1.945
H 1.147 0.672 -2.309
H 0.874 -1.051 -1.064
H -0.465 -2.924 -0.224
H -2.540 -2.518 1.060
H -3.277 -0.186 1.481
H -1.936 1.712 0.612

19
N=C=NCOc1ccccc1 conformer 2, 0.9 kJ/mol
N -0.112 3.250 0.142
C 0.374 2.551 1.022
N 0.674 1.848 1.971
C 1.358 0.577 1.879
O 1.562 0.109 0.573
C 0.493 -0.465 -0.070
C 0.788 -1.074 -1.287
C -0.222 -1.683 -2.014
C -1.530 -1.691 -1.534
C -1.813 -1.077 -0.323
C -0.809 -0.457 0.418
H 0.467 3.978 -0.251
H 2.350 0.695 2.307
H 0.796 -0.150 2.466
H 1.809 -1.063 -1.640
H 0.013 -2.156 -2.957
H -2.317 -2.165 -2.102
H -2.825 -1.067 0.055
H -1.058 0.040 1.344

19
N=C=NCOc1ccccc1 conformer 3, 6.6 kJ/mol
N 3.392 -2.820 0.800
C 2.296 -2.553 1.276
N 1.173 -2.478 1.743
C 0.168 -1.560 1.304
O 0.699 -0.721 0.300
C -0.128 0.240 -0.207
C -1.448 0.425 0.190
C -2.198 1.445 -0.397
C -1.645 2.268 -1.365
C -0.321 2.069 -1.755
C 0.436 1.062 -1.182
H 4.191 -2.319 1.161
H -0.679 -2.129 0.915
H -0.161 -0.965 2.159
H -1.904 -0.202 0.941
H -3.223 1.586 -0.086
H -2.234 3.055 -1.814
H 0.122 2.702 -2.510
H 1.463 0.892 -1.471

19
N=C=NCOc1ccccc1 conformer 4, 9.8 kJ/mol
N -2.707 0.574 -0.481
C -2.207 -0.542 -0.504
N -1.874 -1.713 -0.605
C -0.606 -2.120 -1.184
O 0.456 -1.974 -0.265
C 0.690 -0.666 0.105
C 1.182 0.259 -0.811
C 1.398 1.571 -0.406
C 1.133 1.955 0.905
C 0.657 1.018 1.816
C 0.429 -0.295 1.418
H -2.476 1.175 0.298
H -0.653 -3.179 -1.408
H -0.408 -1.551 -2.095
H 1.395 -0.050 -1.825
H 1.780 2.292 -1.115
H 1.305 2.975 1.215
H 0.458 1.309 2.838
H 0.049 -1.038 2.103

N=C=NCS:

1: C2-N3-C4-S5 17°; N3-C4-S5-H9 73°, 0.0
2: C2-N3-C4-S5 -54°; N3-C4-S5-H9 171°, 9.7
3: C2-N3-C4-S5 -82°; N3-C4-S5-H9 178°, 9.9

9
N=C=NCS conformer 1, 0.0 kJ/mol
N -2.006 -1.323 -0.035
C -1.280 -0.340 -0.116
N -0.695 0.729 -0.116
C 0.655 0.967 0.343
S 1.721 -0.487 0.529
H -2.039 -1.949 -0.826
H 1.125 1.675 -0.332
H 0.614 1.421 1.332
H 1.906 -0.693 -0.779

9
N=C=NCS conformer 2, 9.7 kJ/mol
N -0.632 0.508 2.399
C -0.739 0.116 1.245
N -0.936 -0.430 0.173
C 0.055 -0.645 -0.855
S 0.857 0.942 -1.271
H -0.786 1.488 2.588
H 0.808 -1.352 -0.513
H -0.447 -1.041 -1.730
H 1.819 0.415 -2.037

9
N=C=NCS conformer 3, 9.9 kJ/mol
N -2.349 0.626 0.880
C -1.134 0.503 0.808
N 0.084 0.569 0.810
C 0.919 0.259 -0.328
S 1.141 -1.552 -0.380
H -2.894 -0.180 1.149
H 0.471 0.600 -1.259
H 1.882 0.736 -0.182
H 1.880 -1.562 -1.496

N=C=NCc1ccc(C(F)(F)F)cc1:

1: C2-N3-C4-C5 -7°; N3-C4-C5-C6 -110°; C7-C8-C9-F10 -117°, 0.0
2: C2-N3-C4-C5 -77°; N3-C4-C5-C6 -76°; C7-C8-C9-F10 89°, 3.1
3: C2-N3-C4-C5 73°; N3-C4-C5-C6 -113°; C7-C8-C9-F10 137°, 3.1
4: C2-N3-C4-C5 -80°; N3-C4-C5-C6 -71°; C7-C8-C9-F10 153°, 3.2
5: C2-N3-C4-C5 -85°; N3-C4-C5-C6 94°; C7-C8-C9-F10 -36°, 3.3